Proton affinities (computed, gas phase, 298.15 K, from a machine-learned potential, ±0.5 kcal/mol)

CC(=O)NCC(OC(C)=O)C(=O)NCN

ion formed: atom, proton affinity (kcal/mol)
CC(=O)NCC(OC(C)=O)C(=O)NC[NH3+]: N, 234.8
CC(=O)NCC(OC(C)=O)C(=[OH+])NCN: O, 229.2
CC(=O)OC(CNC(C)=[OH+])C(=O)NCN: O, 224.9

Cc1ccc(CC(N)=S)cc1

Cc1ccc(CC(N)=[SH+])cc1: S, 218.3

COC(=O)CC(=O)OCC=O

COC(=[OH+])CC(=O)OCC=O: O, 209.6
COC(=O)CC(=[OH+])OCC=O: O, 209.3

OCCC1CCC2(OC(F)(F)F)CCC2C1

[OH2+]CCC1CCC2(OC(F)(F)F)CCC2C1: O, 188.0

C=C(C)C1NC(=O)C1C(=O)O

C=C(C)C1NC(=[OH+])C1C(=O)O: O, 206.2
C=C(C)C1NC(=O)C1C(O)=[OH+]: O, 198.3

C=C(S)C[Si](C)(CC(F)F)n1nc2ncc(P(C)C)nc2n1

C=C(S)C[Si](C)(CC(F)F)n1nc2ncc([PH+](C)C)nc2n1: P, 226.4
C=C(S)C[Si](C)(CC(F)F)n1nc2ncc(P(C)C)[nH+]c2n1: N, 221.4
C=C(S)C[Si](C)(CC(F)F)n1nc2ncc(P(C)C)nc2[nH+]1: N, 221.1
C=C(S)C[Si](C)(CC(F)F)n1nc2nc(P(C)C)cnc2[nH+]1: N, 220.8
C=C(S)C[Si](C)(CC(F)F)n1nc2nc(P(C)C)c[nH+]c2n1: N, 219.1

N#CC(=O)C(=O)[SiH3]

[NH+]#CC(=O)C(=O)[SiH3]: N, 178.5
N#CC(=O)C(=[OH+])[SiH3]: O, 172.0
N#CC(=[OH+])C(=O)[SiH3]: O, 167.4